Calculated electron affinities of radicals (isolated molecules, 298.15 K, from a machine-learned potential, ±0.02 eV):

radical	anion	electron affinity (eV)
C#CC[CH]C(=O)NCC(F)(F)F	C#CC[CH-]C(=O)NCC(F)(F)F	1.968
[CH2]C(=O)NC(CCOC(C)=O)CC(F)(F)F	[CH2-]C(=O)NC(CCOC(C)=O)CC(F)(F)F	1.990
N#CC([NH])(CB(O)O)c1ccccc1	N#CC([NH-])(CB(O)O)c1ccccc1	2.135
[CH2]C(=O)S	[CH2-]C(=O)S	2.214
C=C(C)[C](C=O)Cc1ccc(C#N)cc1	C=C(C)[C-](C=O)Cc1ccc(C#N)cc1	2.277
[CH2]C(=O)OCCC(CC(F)(F)F)NC(C)=O	[CH2-]C(=O)OCCC(CC(F)(F)F)NC(C)=O	2.489
CC(=O)[S]	CC(=O)[S-]	2.827
CC(=O)[N]C(CCOC(C)=O)CC(F)(F)F	CC(=O)[N-]C(CCOC(C)=O)CC(F)(F)F	3.233
C#Cc1ccc([O])nn1	C#Cc1ccc([O-])nn1	3.298
C#CCCC(=O)[N]CC(F)(F)F	C#CCCC(=O)[N-]CC(F)(F)F	3.444
[C]#Cc1ccc(O)nn1	[C-]#Cc1ccc(O)nn1	3.537
[C]#CCCC(=O)NCC(F)(F)F	[C-]#CCCC(=O)NCC(F)(F)F	3.729
N#CC(N)(CB([O])O)c1ccccc1	N#CC(N)(CB([O-])O)c1ccccc1	3.821